**Electron affinities of radicals, calculated (gas phase, 298.15 K, ±0.5 kcal/mol)**

| radical | anion | electron affinity (kcal/mol) |
| --- | --- | --- |
| [C]#CC(C)(C)CC(=O)OC | [C-]#CC(C)(C)CC(=O)OC | 71.9 |
| C#CC(C)(C)[CH]C(=O)OC | C#CC(C)(C)[CH-]C(=O)OC | 43.2 |